# Geometry, computed (isolated molecules, Å, at the energy minimum)

## CC(C)[C@H]1C(=O)NC(=O)[C@H]1c1ccc(Cl)cc1, C13H14ClNO2

Rotational constants (GHz): 0.863, 0.237, 0.210

31
C13H14ClNO2
C -1.1467 -1.9903 -1.4583
H 2.5982 -0.9488 -0.8171
C 0.9632 -0.1696 -2.8925
H 0.8399 0.7432 -0.9646
H -1.4233 0.0838 -1.8719
Cl 1.4933 3.9945 3.3448
C 0.6671 2.7364 2.4904
C 0.2092 0.4039 2.1609
H 1.4534 -2.2398 -1.1640
O -1.4982 -2.0973 1.9953
C -0.8486 -0.5271 -1.1759
C -1.3992 -1.7497 0.8460
H -1.5244 2.3044 -0.0337
H 0.3526 -0.6218 2.4655
H 0.3608 0.5936 -3.3857
H 2.0134 0.0787 -3.0426
H 1.5324 1.1764 3.6723
C -0.6497 0.7075 1.1075
H 1.3489 -1.3396 0.3551
O -1.1464 -2.5580 -2.5216
C 1.5574 -1.2522 -0.7111
C -1.3510 -0.3370 0.2803
C 0.6502 -0.2393 -1.4023
H -0.3502 4.1022 1.1880
C -0.8500 2.0490 0.7745
N -1.3770 -2.6066 -0.2394
H -2.4069 -0.0521 0.2182
C 0.8696 1.4139 2.8537
H 0.7611 -1.1235 -3.3779
C -0.1956 3.0670 1.4534
H -1.5034 -3.6019 -0.1474

## O=C1NC(=O)[C@H](c2ccc([N+](=O)[O-])cc2)[C@H]1Cl, C10H7ClN2O4

Rotational constants (GHz): 0.908, 0.214, 0.188

24
C10H7ClN2O4
C -1.3422 0.7252 -0.0363
C -2.0175 0.1192 -1.2727
C -0.0773 0.0317 0.3800
H -2.1802 3.3583 -1.8590
H 3.2697 -0.0562 -0.2313
N -2.0247 2.4348 -1.4858
H -1.1065 -1.3083 1.7038
C -2.6350 1.3072 -2.0096
Cl -3.2104 -1.1243 -0.9008
C 0.9867 -1.7461 1.6274
O 3.2830 -3.0509 2.2087
O -0.5230 3.0296 0.1494
C -0.1513 -1.0322 1.2785
H 0.9505 -2.5719 2.3197
C -1.1943 2.2004 -0.4021
C 1.1572 0.3866 -0.1646
H -1.2780 -0.3316 -1.9341
O 4.4600 -1.7729 0.9141
C 2.3050 -0.3157 0.1745
O -3.4455 1.2881 -2.8913
N 3.4065 -2.1230 1.4239
H -2.0611 0.6997 0.7866
H 1.2329 1.2253 -0.8423
C 2.1954 -1.3730 1.0633

## O=C1NC(=O)[C@H](c2ccc([N+](=O)[O-])cc2)[C@@H]1Cl, C10H7ClN2O4

Rotational constants (GHz): 1.058, 0.215, 0.202

24
C10H7ClN2O4
C -0.9954 -1.1200 -0.1677
Cl 0.8348 -1.9562 1.7279
C -0.6901 -2.0309 -1.3551
C -0.2237 2.4764 0.6891
N -0.7952 -3.3333 -0.8929
H 2.5820 1.7660 -1.0834
H -2.0718 -0.9303 -0.2408
H -0.7505 -4.1315 -1.5060
O -1.1838 -4.4634 1.0787
C -0.8059 -2.0438 1.0469
H -0.6592 3.3006 1.2308
H -1.5017 -1.8642 1.8586
C 0.9621 0.3840 -0.7306
O -0.4625 -1.7142 -2.4910
C -0.9692 -3.4503 0.4739
H -1.8397 1.1206 1.0285
C -0.8692 1.2547 0.5686
H 1.4200 -0.4183 -1.2895
N 1.7107 3.9125 0.2094
O 1.1648 4.7888 0.8631
O 2.7922 4.0260 -0.3471
C -0.2828 0.2007 -0.1317
C 1.0147 2.6244 0.0865
C 1.6194 1.6021 -0.6262

## O=C(c1ccncc1S(=O)(=O)[C@H]1CCS1)[C@@H]1CCCSC1, C14H17NO3S3

Rotational constants (GHz): 0.441, 0.160, 0.141

38
C14H17NO3S3
H -1.0765 -1.6864 -1.7458
C 2.6474 0.7247 -0.6585
H 0.1877 0.3898 5.7373
C 1.0223 1.7850 -2.5597
H -2.9991 -1.4096 -5.1622
H -0.7250 1.0520 1.9720
S -0.7975 -0.9685 -4.1193
H 4.1432 1.8649 -1.6945
C 3.0986 1.5851 -1.6537
O -1.8475 1.6533 -2.4717
H 0.8515 -2.3248 2.4636
C 0.6371 -1.0942 4.2226
C 1.3057 0.3628 -0.6345
C 0.9798 -0.2737 1.8453
C 0.0079 0.2133 4.6780
H 0.3759 2.2300 -3.3029
S 0.7020 1.6417 3.8176
H -0.6606 -1.4520 2.5368
C -1.4696 -0.9414 -2.4315
H -3.6498 -0.4686 -2.4588
C -2.5987 -0.7379 -4.4100
H -3.2108 -2.1416 -2.8541
N 2.3142 2.1156 -2.5926
H 0.7567 1.8648 1.4801
C -2.9130 -1.1008 -2.9500
O -1.7087 0.5056 -0.2732
H 3.3399 0.3362 0.0750
C 0.4803 0.9180 -1.6136
H 2.0585 -0.1763 2.0254
H 0.2121 -1.9151 4.8042
H -2.8187 0.2966 -4.6542
C 0.3520 1.0931 2.1349
C 0.4105 -1.3679 2.7397
H -1.0721 0.1982 4.5178
C 0.8248 -0.6411 0.3841
H 1.7081 -1.0654 4.4349
S -1.2673 0.6443 -1.6341
O 0.3992 -1.7097 0.0057

## CCCC[C@H](C)O[N+](=O)[O-], C6H13NO3

Rotational constants (GHz): 2.185, 0.605, 0.514

23
C6H13NO3
H 0.4330 0.8442 1.4831
H -1.6492 1.0432 0.0943
H 4.1922 0.2289 -1.5288
H 2.8580 1.1804 -2.1766
H 0.3655 -0.8986 1.2909
H -3.1954 0.1509 1.8398
H 0.5798 1.1097 -1.0048
H -1.8599 -0.7889 2.5325
H 2.8443 -0.5731 -2.3314
C 2.3759 0.1373 -0.3425
H 0.5565 -0.6336 -1.1852
O -1.7526 -1.0071 -0.1350
C -2.1186 0.1174 1.9867
O -3.2731 -1.9003 -1.3904
H -1.8297 0.9787 2.5876
H 2.6591 -0.7914 0.1587
O -3.5943 0.1316 -0.6916
C 3.1126 0.2499 -1.6689
C 0.1189 0.0480 0.8036
C -1.3871 0.1532 0.6638
C 0.8646 0.1726 -0.5168
H 2.6819 0.9513 0.3195
N -2.9823 -0.9045 -0.7884

## CNC#Cc1c(C=O)cccc1NC, C11H12N2O

Rotational constants (GHz): 0.742, 0.536, 0.315

26
C11H12N2O
N -1.2838 1.5975 0.5350
H -3.6091 -2.3084 0.8986
H -2.1445 3.4684 0.3945
C 1.9814 0.8207 -0.2416
H 3.5252 1.9500 0.2514
H -3.0424 2.3367 1.3968
H -0.4528 1.9570 0.0952
C -0.2261 -0.5439 0.2334
C -1.5304 -2.5844 0.4654
H -3.1101 2.1917 -0.3662
H 4.4335 0.0229 -1.1568
H -3.4898 0.1393 0.9204
C -2.4599 2.4327 0.4807
C -0.3157 -1.9429 0.2287
N 3.0705 1.5523 -0.5554
H 1.8277 -2.1932 -0.1572
C 3.9967 0.9564 -1.5162
C 0.9990 0.1424 -0.0299
H 3.4594 0.7589 -2.4397
C -1.3862 0.2279 0.4936
H 4.7899 1.6698 -1.7214
H -1.5578 -3.6638 0.4503
C -2.6604 -1.8243 0.7143
O 0.8879 -3.9703 -0.0782
C 0.8929 -2.7596 -0.0236
C -2.5950 -0.4338 0.7278